## Calculated effects of one substituent (gas phase, 298.15 K, machine-learned potential, ±0.6 kcal/mol)

### Bond dissociation enthalpy

substituent: molecule; product; bond dissociation enthalpy (kcal/mol)
carbamoyl: CC(=O)NC(NC(=O)c1ccccc1)C(N)=O; CC(=O)NC(NC(=O)c1c[c]ccc1)C(N)=O + [H]; 112.9
aminomethyl: CC(=O)NC(CN)NC(=O)c1ccccc1; CC(=O)NC(CN)NC(=O)c1c[c]ccc1 + [H]; 111.0
hydroxymethyl: CC(=O)NC(CO)NC(=O)c1ccccc1; CC(=O)NC(CO)NC(=O)c1c[c]ccc1 + [H]; 112.8
mercapto: CC(=O)NC(S)NC(=O)c1ccccc1; CC(=O)NC(S)NC(=O)c1c[c]ccc1 + [H]; 113.0
fluoro: CC(=O)NC(F)NC(=O)c1ccccc1; CC(=O)NC(F)NC(=O)c1c[c]ccc1 + [H]; 112.8
dimethylamino: CC(=O)NC(NC(=O)c1ccccc1)N(C)C; CC(=O)NC(NC(=O)c1c[c]ccc1)N(C)C + [H]; 112.8
cyano: CC(=O)NC(C#N)NC(=O)c1ccccc1; CC(=O)NC(C#N)NC(=O)c1c[c]ccc1 + [H]; 113.0
bromo: CC(=O)NC(Br)NC(=O)c1ccccc1; CC(=O)NC(Br)NC(=O)c1c[c]ccc1 + [H]; 112.9
vinyl: C=CC(NC(C)=O)NC(=O)c1ccccc1; C=CC(NC(C)=O)NC(=O)c1c[c]ccc1 + [H]; 112.9
trifluoromethyl: CC(=O)NC(NC(=O)c1ccccc1)C(F)(F)F; CC(=O)NC(NC(=O)c1c[c]ccc1)C(F)(F)F + [H]; 113.0
chloro: CC(=O)NC(Cl)NC(=O)c1ccccc1; CC(=O)NC(Cl)NC(=O)c1c[c]ccc1 + [H]; 113.0
isopropyl: CC(=O)NC(NC(=O)c1ccccc1)C(C)C; CC(=O)NC(NC(=O)c1c[c]ccc1)C(C)C + [H]; 112.8
acetoxy: CC(=O)NC(NC(=O)c1ccccc1)OC(C)=O; CC(=O)NC(NC(=O)c1c[c]ccc1)OC(C)=O + [H]; 113.1
methylthio: CSC(NC(C)=O)NC(=O)c1ccccc1; CSC(NC(C)=O)NC(=O)c1c[c]ccc1 + [H]; 112.7
tert-butyl: CC(=O)NC(NC(=O)c1ccccc1)C(C)(C)C; CC(=O)NC(NC(=O)c1c[c]ccc1)C(C)(C)C + [H]; 112.4
methylsulfonyl: CC(=O)NC(NC(=O)c1ccccc1)S(C)(=O)=O; CC(=O)NC(NC(=O)c1c[c]ccc1)S(C)(=O)=O + [H]; 112.9
amino: CC(=O)NC(N)NC(=O)c1ccccc1; CC(=O)NC(N)NC(=O)c1c[c]ccc1 + [H]; 112.8
acetamido: CC(=O)NC(NC(C)=O)NC(=O)c1ccccc1; CC(=O)NC(NC(C)=O)NC(=O)c1c[c]ccc1 + [H]; 112.8
nitro: CC(=O)NC(NC(=O)c1ccccc1)[N+](=O)[O-]; CC(=O)NC(NC(=O)c1c[c]ccc1)[N+](=O)[O-] + [H]; 113.2
cyclopropyl: CC(=O)NC(NC(=O)c1ccccc1)C1CC1; CC(=O)NC(NC(=O)c1c[c]ccc1)C1CC1 + [H]; 112.8
acetyl: CC(=O)NC(NC(=O)c1ccccc1)C(C)=O; CC(=O)NC(NC(=O)c1c[c]ccc1)C(C)=O + [H]; 112.9
ethyl: CCC(NC(C)=O)NC(=O)c1ccccc1; CCC(NC(C)=O)NC(=O)c1c[c]ccc1 + [H]; 112.8
methoxy: COC(NC(C)=O)NC(=O)c1ccccc1; COC(NC(C)=O)NC(=O)c1c[c]ccc1 + [H]; 112.9
methyl: CC(=O)NC(C)NC(=O)c1ccccc1; CC(=O)NC(C)NC(=O)c1c[c]ccc1 + [H]; 112.7
formyl: CC(=O)NC(C=O)NC(=O)c1ccccc1; CC(=O)NC(C=O)NC(=O)c1c[c]ccc1 + [H]; 113.0
ethynyl: C#CC(NC(C)=O)NC(=O)c1ccccc1; C#CC(NC(C)=O)NC(=O)c1c[c]ccc1 + [H]; 112.9
H: CC(=O)NCNC(=O)c1ccccc1; CC(=O)NCNC(=O)c1c[c]ccc1 + [H]; 112.9
hydroxy: CC(=O)NC(O)NC(=O)c1ccccc1; CC(=O)NC(O)NC(=O)c1c[c]ccc1 + [H]; 112.9
carboxy: CC(=O)NC(NC(=O)c1ccccc1)C(=O)O; CC(=O)NC(NC(=O)c1c[c]ccc1)C(=O)O + [H]; 113.1
methoxycarbonyl: COC(=O)C(NC(C)=O)NC(=O)c1ccccc1; COC(=O)C(NC(C)=O)NC(=O)c1c[c]ccc1 + [H]; 113.0

carboxymethyl: CC(=O)Oc1ccc(CC(=O)O)cc1; CC(=O)Oc1[c]cc(CC(=O)O)cc1 + [H]; 113.8
chloro: CC(=O)Oc1ccc(Cl)cc1; CC(=O)Oc1[c]cc(Cl)cc1 + [H]; 113.6
dimethylamino: CC(=O)Oc1ccc(N(C)C)cc1; CC(=O)Oc1[c]cc(N(C)C)cc1 + [H]; 113.6
formyl: CC(=O)Oc1ccc(C=O)cc1; CC(=O)Oc1[c]cc(C=O)cc1 + [H]; 113.7
ethynyl: C#Cc1ccc(OC(C)=O)cc1; C#Cc1c[c]c(OC(C)=O)cc1 + [H]; 113.7
carboxy: CC(=O)Oc1ccc(C(=O)O)cc1; CC(=O)Oc1[c]cc(C(=O)O)cc1 + [H]; 113.7
methylthio: CSc1ccc(OC(C)=O)cc1; CSc1c[c]c(OC(C)=O)cc1 + [H]; 112.9
acetoxy: CC(=O)Oc1ccc(OC(C)=O)cc1; CC(=O)Oc1[c]cc(OC(C)=O)cc1 + [H]; 113.9
nitro: CC(=O)Oc1ccc([N+](=O)[O-])cc1; CC(=O)Oc1[c]cc([N+](=O)[O-])cc1 + [H]; 115.5
acetamido: CC(=O)Nc1ccc(OC(C)=O)cc1; CC(=O)Nc1c[c]c(OC(C)=O)cc1 + [H]; 113.8
acetyl: CC(=O)Oc1ccc(C(C)=O)cc1; CC(=O)Oc1[c]cc(C(C)=O)cc1 + [H]; 114.7
cyano: CC(=O)Oc1ccc(C#N)cc1; CC(=O)Oc1[c]cc(C#N)cc1 + [H]; 113.7
aminomethyl: CC(=O)Oc1ccc(CN)cc1; CC(=O)Oc1[c]cc(CN)cc1 + [H]; 113.7
tert-butyl: CC(=O)Oc1ccc(C(C)(C)C)cc1; CC(=O)Oc1[c]cc(C(C)(C)C)cc1 + [H]; 113.5
methyl: CC(=O)Oc1ccc(C)cc1; CC(=O)Oc1[c]cc(C)cc1 + [H]; 113.6
ethyl: CCc1ccc(OC(C)=O)cc1; CCc1c[c]c(OC(C)=O)cc1 + [H]; 113.7
methoxy: COc1ccc(OC(C)=O)cc1; COc1c[c]c(OC(C)=O)cc1 + [H]; 113.5
amino: CC(=O)Oc1ccc(N)cc1; CC(=O)Oc1[c]cc(N)cc1 + [H]; 113.8
azidocarbonyl: CC(=O)Oc1ccc(C(=O)N=[N+]=[N-])cc1; CC(=O)Oc1[c]cc(C(=O)N=[N+]=[N-])cc1 + [H]; 115.1
methoxycarbonyl: COC(=O)c1ccc(OC(C)=O)cc1; COC(=O)c1c[c]c(OC(C)=O)cc1 + [H]; 113.7
carbamoyl: CC(=O)Oc1ccc(C(N)=O)cc1; CC(=O)Oc1[c]cc(C(N)=O)cc1 + [H]; 113.7
benzyl: CC(=O)Oc1ccc(Cc2ccccc2)cc1; CC(=O)Oc1[c]cc(Cc2ccccc2)cc1 + [H]; 113.6
phenyl: CC(=O)Oc1ccc(-c2ccccc2)cc1; CC(=O)Oc1[c]cc(-c2ccccc2)cc1 + [H]; 113.6
hydroxy: CC(=O)Oc1ccc(O)cc1; CC(=O)Oc1[c]cc(O)cc1 + [H]; 113.8
isopropyl: CC(=O)Oc1ccc(C(C)C)cc1; CC(=O)Oc1[c]cc(C(C)C)cc1 + [H]; 113.6
chloromethyl: CC(=O)Oc1ccc(CCl)cc1; CC(=O)Oc1[c]cc(CCl)cc1 + [H]; 113.8
methylperoxy: COOc1ccc(OC(C)=O)cc1; COOc1c[c]c(OC(C)=O)cc1 + [H]; 113.9
H: phenyl acetate (CC(=O)Oc1ccccc1); CC(=O)Oc1[c]cccc1 + [H]; 113.9
dimethoxyphosphoryl: COP(=O)(OC)c1ccc(OC(C)=O)cc1; COP(=O)(OC)c1c[c]c(OC(C)=O)cc1 + [H]; 113.7
bromo: CC(=O)Oc1ccc(Br)cc1; CC(=O)Oc1[c]cc(Br)cc1 + [H]; 114.9
mercapto: CC(=O)Oc1ccc(S)cc1; CC(=O)Oc1[c]cc(S)cc1 + [H]; 113.5
fluoro: CC(=O)Oc1ccc(F)cc1; CC(=O)Oc1[c]cc(F)cc1 + [H]; 113.9
cyclopropyl: CC(=O)Oc1ccc(C2CC2)cc1; CC(=O)Oc1[c]cc(C2CC2)cc1 + [H]; 113.7
hydroxymethyl: CC(=O)Oc1ccc(CO)cc1; CC(=O)Oc1[c]cc(CO)cc1 + [H]; 113.8
methylsulfonyl: CC(=O)Oc1ccc(S(C)(=O)=O)cc1; CC(=O)Oc1[c]cc(S(C)(=O)=O)cc1 + [H]; 114.0
vinyl: C=Cc1ccc(OC(C)=O)cc1; C=Cc1c[c]c(OC(C)=O)cc1 + [H]; 113.6
trifluoromethyl: CC(=O)Oc1ccc(C(F)(F)F)cc1; CC(=O)Oc1[c]cc(C(F)(F)F)cc1 + [H]; 114.0

### Deprotonation enthalpy

substituent: molecule; product; deprotonation enthalpy (kcal/mol)
4-pyridyl: N#Cc1ccc(-c2ccncc2)[nH]1; N#Cc1ccc(-c2ccncc2)[n-]1; 325.7
4-nitrophenyl: N#Cc1ccc(-c2ccc([N+](=O)[O-])cc2)[nH]1; N#Cc1ccc(-c2ccc([N+](=O)[O-])cc2)[n-]1; 320.3
acetoxy: CC(=O)Oc1ccc(C#N)[nH]1; CC(=O)Oc1ccc(C#N)[n-]1; 328.5
bromo: N#Cc1ccc(Br)[nH]1; N#Cc1ccc(Br)[n-]1; 327.7
acetyl: CC(=O)c1ccc(C#N)[nH]1; CC(=O)c1ccc(C#N)[n-]1; 328.6
formyl: N#Cc1ccc(C=O)[nH]1; N#Cc1ccc(C=O)[n-]1; 326.3
dimethylamino: CN(C)c1ccc(C#N)[nH]1; CN(C)c1ccc(C#N)[n-]1; 337.0
vinyl: C=Cc1ccc(C#N)[nH]1; C=Cc1ccc(C#N)[n-]1; 334.8
methoxy: COc1ccc(C#N)[nH]1; COc1ccc(C#N)[n-]1; 335.0
H: N#Cc1ccc[nH]1; N#Cc1ccc[n-]1; 338.8
tert-butyl: CC(C)(C)c1ccc(C#N)[nH]1; CC(C)(C)c1ccc(C#N)[n-]1; 337.4